# Isomers (computed, isolated molecules, 298.15 K)

## C6H8O4 (±0.2 kcal/mol)

| isomer | relative enthalpy (kcal/mol) |
| --- | --- |
| COC(=O)/C(O)=C\C(C)=O | 10.1 |
| COC(=O)/C(O)=C/C(C)=O | 0.0 |

## C11H8N2O (±0.2 kcal/mol)

| isomer | relative enthalpy (kcal/mol) |
| --- | --- |
| N#C/C=C(/O)Cc1ccc(C#N)cc1 | 1.9 |
| N#C/C=C(\O)Cc1ccc(C#N)cc1 | 0.0 |

## C7H17N3O2 (±0.2 kcal/mol)

| isomer | relative enthalpy (kcal/mol) |
| --- | --- |
| CN[C@@]1(N)CC[C@@H](OC)CNO1 | 0.7 |
| CN[C@@]1(N)CC[C@H](OC)CNO1 | 0.0 |

## C10H10N6O5 (±0.3 kcal/mol)

| isomer | relative enthalpy (kcal/mol) |
| --- | --- |
| CO[C@@H](C(=O)NC(C)=O)c1nonc1/C=N\c1cnon1 | 4.5 |
| CO[C@@H](C(=O)NC(C)=O)c1nonc1/C=N/c1cnon1 | 0.0 |

## C7H16O3 (±0.2 kcal/mol)

| isomer | relative enthalpy (kcal/mol) |
| --- | --- |
| CC(C)[C@@H](O)[C@@H](O)CCO | 1.0 |
| CC(C)[C@@H](O)[C@H](O)CCO | 0.0 |

## C8H13NO (±0.2 kcal/mol)

| isomer | relative enthalpy (kcal/mol) |
| --- | --- |
| COC[C@@H]1CC[C@@H]1CC#N | 0.7 |
| COC[C@@H]1CC[C@H]1CC#N | 0.0 |

## C6H13N3SSi (±0.5 kcal/mol)

| isomer | relative enthalpy (kcal/mol) |
| --- | --- |
| C[Si](C)(C)N(N)c1ccsn1 | 24.4 |
| C[Si](C)(C)NC(=S)NCC#N | 0.0 |

## C13H21BrN4O4 (±0.3 kcal/mol)

| isomer | relative enthalpy (kcal/mol) |
| --- | --- |
| CNc1nc(CO[C@@H]2CCCN2)[nH]c1O[C@H](CBr)C(=O)OC | 1.1 |
| CNc1nc(CO[C@@H]2CCCN2)[nH]c1O[C@@H](CBr)C(=O)OC | 0.0 |